One bond to hydrogen stretched or pressed, calculated positions (Å) and forces (eV/Å, ±0.009). Atoms in the order of the SMILES, hydrogens last

| molecule | bond | relaxed length (Å) | length (Å) | force on H, away from its neighbour (eV/Å) | energy above the relaxed shape (eV) |
| --- | --- | --- | --- | --- | --- |
| CP(C)/C=C/CCO | C6–H18 | 1.092 | 1.202 | -2.585 | 0.157 |

CP(C)/C=C/CCO:

atom x y z Fx Fy Fz
C1 0.810 -0.977 -2.836 -0.021 0.015 0.007
P2 1.409 -0.813 -1.105 0.011 0.002 0.004
C3 2.292 0.793 -1.275 0.005 -0.016 -0.037
C4 -0.123 -0.217 -0.335 -0.031 0.006 0.007
C5 -0.638 -0.787 0.761 -0.044 -0.096 0.041
C6 -1.872 -0.315 1.463 -1.302 -1.777 0.535
C7 -1.513 0.415 2.754 -0.072 -0.091 0.046
O8 -0.775 1.596 2.505 0.000 -0.013 -0.045
H9 0.123 -1.819 -2.902 0.005 -0.005 -0.007
H10 1.657 -1.175 -3.493 0.011 -0.003 0.000
H11 0.301 -0.075 -3.179 0.003 -0.002 0.003
H12 1.656 1.563 -1.714 0.001 -0.001 0.003
H13 2.635 1.127 -0.297 0.007 0.010 0.016
H14 3.166 0.653 -1.911 -0.014 0.004 0.013
H15 -0.653 0.618 -0.793 0.006 -0.005 -0.008
H16 -0.104 -1.619 1.214 -0.012 0.022 -0.005
H17 -2.432 0.365 0.820 -0.076 -0.065 0.005
H18 -2.578 -1.249 1.733 1.515 2.011 -0.587
H19 -2.417 0.728 3.271 0.005 0.001 -0.002
H20 -0.959 -0.256 3.419 0.008 -0.001 -0.002
H21 -0.046 1.364 1.923 -0.002 0.003 0.013